**Conformers of CC(=O)O/C=C/CCc1ccccc1 (calculated, isolated molecules, atoms numbered as in the SMILES, hydrogens last, from a machine-learned potential, ±0.4 kJ/mol)**

| conformer | shape | ΔE (kJ/mol) |
| --- | --- | --- |
| 1 | C1-C2-O4-C5 179°; C2-O4-C5-C6 176°; C5-C6-C7-C8 119°; C6-C7-C8-C9 63°; C7-C8-C9-C10 77° | 0.0 |
| 2 | C1-C2-O4-C5 -178°; C2-O4-C5-C6 -177°; C5-C6-C7-C8 112°; C6-C7-C8-C9 -64°; C7-C8-C9-C10 -78° | 0.2 |
| 3 | C1-C2-O4-C5 176°; C2-O4-C5-C6 174°; C5-C6-C7-C8 -114°; C6-C7-C8-C9 63°; C7-C8-C9-C10 -101° | 0.4 |
| 4 | C1-C2-O4-C5 180°; C2-O4-C5-C6 176°; C5-C6-C7-C8 116°; C6-C7-C8-C9 179°; C7-C8-C9-C10 -90° | 0.5 |
| 5 | C1-C2-O4-C5 -180°; C2-O4-C5-C6 180°; C5-C6-C7-C8 -1°; C6-C7-C8-C9 -179°; C7-C8-C9-C10 89° | 2.1 |